Bond strengths, computed (isolated molecules, 298.15 K, some bonds left out, from a machine-learned potential, ±0.019 eV):

CS(=O)COCS:

bond,radicals formed,bond dissociation enthalpy (eV)
C-H,[CH2]S(=O)COCS + [H] (hydrogen atom),4.411
C-H,CS(=O)[CH]OCS + [H] (hydrogen atom),4.192
C-H,CS(=O)CO[CH]S + [H] (hydrogen atom),4.173
S-H,CS(=O)COC[S] + [H] (hydrogen atom),3.811
C-O,[CH2]S(C)=O + [O]CS,3.676
C-S,[CH2]OCS(C)=O + [SH] (sulfanyl radical),3.216
C-S,[CH3] (methyl radical) + O=[S]COCS,2.427
C-S,C[S]=O + [CH2]OCS,2.207

CSCOCBr:

bond,radicals formed,bond dissociation enthalpy (eV)
C-H,CSCO[CH]Br + [H] (hydrogen atom),4.252
C-H,[CH2]SCOCBr + [H] (hydrogen atom),4.223
C-H,CS[CH]OCBr + [H] (hydrogen atom),4.130
C-O,CSC[O] + [CH2]Br,3.739
C-O,[CH2]SC + [O]CBr,3.459
C-S,[CH3] (methyl radical) + [S]COCBr,3.224
C-S,C[S] + [CH2]OCBr,3.169
C-Br,[CH2]OCSC + [Br] (bromine atom),3.029

CSCOCC#N:

bond,radicals formed,bond dissociation enthalpy (eV)
C-C,[CH2]OCSC + [C]#N,4.969
C-H,[CH2]SCOCC#N + [H] (hydrogen atom),4.221
C-H,CS[CH]OCC#N + [H] (hydrogen atom),4.133
C-H,CSCO[CH]C#N + [H] (hydrogen atom),3.853
C-O,[CH2]SC + N#CC[O],3.560
C-S,[CH3] (methyl radical) + N#CCOC[S],3.234
C-O,CSC[O] + [CH2]C#N,3.233
C-S,C[S] + [CH2]OCC#N,3.168